Computed bond dissociation enthalpy by substituent (isolated molecules, 298.15 K, from a machine-learned potential, ±0.5 kcal/mol)

substituent: molecule, product, bond dissociation enthalpy (kcal/mol)
- chloromethyl: CC(=O)CBCCl, [CH2]C(C)=O + [BH]CCl, 99.2
- trimethylsilyl: CC(=O)CB[Si](C)(C)C, [CH2]C(C)=O + [BH][Si](C)(C)C, 95.1
- ethynyl: C#CBCC(C)=O, [BH]C#C + [CH2]C(C)=O, 94.6
- 2-thienyl: CC(=O)CBc1cccs1, [CH2]C(C)=O + [BH]c1cccs1, 98.4
- H: BCC(C)=O, [BH2] + [CH2]C(C)=O, 98.9
- difluoromethyl: CC(=O)CBC(F)F, [CH2]C(C)=O + [BH]C(F)F, 101.1

- fluoro: FCCc1cccc(F)c1, [CH2]F + [CH2]c1cccc(F)c1, 79.8
- trifluoromethyl: Fc1cccc(CCC(F)(F)F)c1, [CH2]c1cccc(F)c1 + [CH2]C(F)(F)F, 80.8
- dimethylamino: CN(C)CCc1cccc(F)c1, [CH2]N(C)C + [CH2]c1cccc(F)c1, 69.1
- methylsulfonyl: CS(=O)(=O)CCc1cccc(F)c1, [CH2]S(C)(=O)=O + [CH2]c1cccc(F)c1, 81.4
- ethynyl: C#CCCc1cccc(F)c1, C#C[CH2] + [CH2]c1cccc(F)c1, 66.6
- isopropyl: CC(C)CCc1cccc(F)c1, [CH2]C(C)C + [CH2]c1cccc(F)c1, 77.4
- H: CCc1cccc(F)c1, [CH3] + [CH2]c1cccc(F)c1, 77.7
- mercapto: Fc1cccc(CCS)c1, [CH2]c1cccc(F)c1 + [CH2]S, 72.0

- H: CC(=O)C(O)CC#N, [CH2]C(=O)C(O)CC#N + [H], 95.7
- 4-methoxyphenyl: COc1ccc(CC(=O)C(O)CC#N)cc1, COc1ccc([CH]C(=O)C(O)CC#N)cc1 + [H], 82.2
- 4-chlorophenyl: N#CCC(O)C(=O)Cc1ccc(Cl)cc1, N#CCC(O)C(=O)[CH]c1ccc(Cl)cc1 + [H], 82.5
- allyl: C=CCCC(=O)C(O)CC#N, C=CC[CH]C(=O)C(O)CC#N + [H], 92.0
- nitro: N#CCC(O)C(=O)C[N+](=O)[O-], N#CCC(O)C(=O)[CH][N+](=O)[O-] + [H], 96.5
- methoxycarbonyl: COC(=O)CC(=O)C(O)CC#N, COC(=O)[CH]C(=O)C(O)CC#N + [H], 93.5
- difluoromethyl: N#CCC(O)C(=O)CC(F)F, N#CCC(O)C(=O)[CH]C(F)F + [H], 95.9